Tautomers, computed (isolated molecules, 298.15 K, ±0.7 kcal/mol)

| tautomer A | tautomer B | ΔH (A to B) (kcal/mol) | ΔG (A to B) (kcal/mol) |
| --- | --- | --- | --- |
| CC(O)=Nc1ccc2c(C(F)(F)F)c[nH]c2c1 | CC(=O)Nc1ccc2c(C(F)(F)F)c[nH]c2c1 | -11.5 | -11.9 |
| C=C(O)Nc1ccc2c(C(F)(F)F)c[nH]c2c1 | CC(=O)Nc1ccc2c(C(F)(F)F)c[nH]c2c1 | -25.1 | -25.6 |